Computed bond lengths and angles (gas phase, atoms numbered as in the SMILES, hydrogens last):

**CSc1cccc(C(=O)NCF)c1**

bond: length (Å)
- C1-S2: 1.796
- S2-C3: 1.757
- C3:C4: 1.399
- C4:C5: 1.387
- C5:C6: 1.390
- C6:C7: 1.391
- C7-C8: 1.493
- C8=O9: 1.214
- C8-N10: 1.380
- N10-C11: 1.409
- C11-F12: 1.398
- C7:C13: 1.396
- C13:C3: 1.393

angle: value (degrees)
- C1-S2-C3: 102.6
- S2-C3-C4: 116.9
- S2-C3-C13: 123.8
- C4-C3-C13: 119.3
- C3-C4-C5: 120.4
- C4-C5-C6: 120.5
- C5-C6-C7: 119.3
- C6-C7-C8: 117.4
- C6-C7-C13: 120.6
- C8-C7-C13: 121.9
- C7-C8-O9: 121.7
- C7-C8-N10: 118.4
- O9-C8-N10: 119.9
- C8-N10-C11: 128.1

**CSc1cccc(C(=O)NCOC(C)=O)c1**

bond: length (Å)
- C1-S2: 1.795
- S2-C3: 1.756
- C3:C4: 1.401
- C4:C5: 1.385
- C5:C6: 1.393
- C6:C7: 1.391
- C7-C8: 1.496
- C8=O9: 1.217
- C8-N10: 1.370
- N10-C11: 1.421
- C11-O12: 1.441
- O12-C13: 1.344
- C13-C14: 1.497
- C13=O15: 1.208
- C7:C16: 1.396
- C16:C3: 1.390

angle: value (degrees)
- C1-S2-C3: 102.5
- S2-C3-C4: 116.7
- S2-C3-C16: 124.1
- C4-C3-C16: 119.2
- C3-C4-C5: 120.3
- C4-C5-C6: 120.5
- C5-C6-C7: 119.3
- C6-C7-C8: 123.2
- C6-C7-C16: 120.3
- C8-C7-C16: 116.5
- C7-C8-O9: 122.0
- C7-C8-N10: 115.8
- O9-C8-N10: 122.3
- C8-N10-C11: 120.6